## Reaction enthalpies from bond strengths, computed (isolated molecules, 298.15 K, bond dissociation enthalpies in kJ/mol, ±1.9 kJ/mol)

[N-]=[N+]=NC(=O)C=CCN + ClCl → NCCl + [N-]=[N+]=NC(=O)C=CCl
Broken: C-C in [N-]=[N+]=NC(=O)C=CCN 400.9, Cl-Cl in ClCl 242.0
Formed: C-Cl in NCCl 342.8, C-Cl in [N-]=[N+]=NC(=O)C=CCl 398.6
ΔH = 642.9 - 741.4 = -98.5 kJ/mol

C=C(C)C=N + OO → N=CO + C=C(C)O
Broken: C-C in C=C(C)C=N 424.6, O-O in OO 209.5
Formed: C-O in N=CO 452.5, C-O in C=C(C)O 458.8
ΔH = 634.1 - 911.3 = -277.2 kJ/mol

C=CC=N + Cl → N=CCl + C=C
Broken: C-C in C=CC=N 430.3, Cl-H in Cl 431.1
Formed: C-Cl in N=CCl 360.9, C-H in C=C 462.1
ΔH = 861.4 - 823.0 = 38.4 kJ/mol

CC(=O)CC=N + ClCl → N=CCl + CC(=O)CCl
Broken: C-C in CC(=O)CC=N 346.8, Cl-Cl in ClCl 242.0
Formed: C-Cl in N=CCl 360.9, C-Cl in CC(=O)CCl 318.9
ΔH = 588.8 - 679.8 = -91.0 kJ/mol